A relaxed molecule, calculated positions (Å). Atoms in the order of the SMILES, hydrogens last

{"atoms": ["Si", "C", "C", "C", "C", "C", "C", "C", "Cl", "C", "C", "H", "H", "H", "H", "H", "H", "H", "H", "H", "H", "H"],
 "positions": [[-0.122, 3.325, 0.444], [0.414, 1.776, 1.361], [1.599, 1.126, 0.723], [1.636, -0.018, 0.023], [0.513, -0.911, -0.297], [0.714, -2.296, -0.258], [-0.31, -3.185, -0.551], [-1.556, -2.687, -0.906], [-2.838, -3.788, -1.283], [-1.782, -1.319, -0.977], [-0.749, -0.442, -0.675], [1.017, 4.26, 0.342], [-0.574, 2.979, -0.919], [-1.229, 3.989, 1.161], [-0.43, 1.09, 1.438], [0.677, 2.084, 2.377], [2.543, 1.641, 0.86], [2.608, -0.359, -0.316], [1.688, -2.68, 0.014], [-0.148, -4.252, -0.511], [-2.752, -0.95, -1.278], [-0.919, 0.621, -0.771]]}

Bonds of each atom but hydrogen, with their lengths:
Si1: C2 1.878, H12 1.477, H13 1.477, H14 1.477
C2: Si1 1.878, C3 1.495, H15 1.090, H16 1.094
C3: C2 1.495, C4 1.342, H17 1.084
C4: C3 1.342, C5 1.470, H18 1.084
C5: C4 1.470, C6 1.400, C11 1.398
C6: C5 1.400, C7 1.387, H19 1.082
C7: C6 1.387, C8 1.388, H20 1.080
C8: C7 1.388, Cl9 1.731, C10 1.388
Cl9: C8 1.731
C10: C8 1.388, C11 1.388, H21 1.081
C11: C5 1.398, C10 1.388, H22 1.081

Double bond: C3=C4
Aromatic bonds: C5:C6, C5:C11, C6:C7, C7:C8, C8:C10, C10:C11

SMILES: [SiH3]C/C=C\c1ccc(Cl)cc1